Bond dissociation enthalpies, calculated (isolated molecules, 298.15 K, ±2 kJ/mol)

COC1CCC(OC)C1:

{"bond": "C-H", "radicals_formed": "COC1[CH]C(OC)CC1 + [H] (hydrogen atom)", "bond_dissociation_enthalpy_kj_per_mol": 416}
{"bond": "C-H", "radicals_formed": "COC1[CH]CC(OC)C1 + [H] (hydrogen atom)", "bond_dissociation_enthalpy_kj_per_mol": 410}
{"bond": "C-H", "radicals_formed": "[CH2]OC1CCC(OC)C1 + [H] (hydrogen atom)", "bond_dissociation_enthalpy_kj_per_mol": 399}
{"bond": "C-H", "radicals_formed": "CO[C]1CCC(OC)C1 + [H] (hydrogen atom)", "bond_dissociation_enthalpy_kj_per_mol": 397}
{"bond": "C-O", "radicals_formed": "C[O] (methoxy radical) + COC1C[CH]CC1", "bond_dissociation_enthalpy_kj_per_mol": 355}
{"bond": "C-O", "radicals_formed": "[CH3] (methyl radical) + COC1CCC([O])C1", "bond_dissociation_enthalpy_kj_per_mol": 349}

COC1CCC(S(C)(=O)=O)C1:

{"bond": "C-H", "radicals_formed": "[CH2]S(=O)(=O)C1CCC(OC)C1 + [H] (hydrogen atom)", "bond_dissociation_enthalpy_kj_per_mol": 436}
{"bond": "C-H", "radicals_formed": "COC1[CH]CC(S(C)(=O)=O)C1 + [H] (hydrogen atom)", "bond_dissociation_enthalpy_kj_per_mol": 412}
{"bond": "C-H", "radicals_formed": "COC1[CH]C(S(C)(=O)=O)CC1 + [H] (hydrogen atom)", "bond_dissociation_enthalpy_kj_per_mol": 411}
{"bond": "C-H", "radicals_formed": "COC1C[CH]C(S(C)(=O)=O)C1 + [H] (hydrogen atom)", "bond_dissociation_enthalpy_kj_per_mol": 408}
{"bond": "C-H", "radicals_formed": "COC1CC[C](S(C)(=O)=O)C1 + [H] (hydrogen atom)", "bond_dissociation_enthalpy_kj_per_mol": 405}
{"bond": "C-H", "radicals_formed": "CO[C]1CCC(S(C)(=O)=O)C1 + [H] (hydrogen atom)", "bond_dissociation_enthalpy_kj_per_mol": 401}
{"bond": "C-H", "radicals_formed": "[CH2]OC1CCC(S(C)(=O)=O)C1 + [H] (hydrogen atom)", "bond_dissociation_enthalpy_kj_per_mol": 401}
{"bond": "C-O", "radicals_formed": "C[O] (methoxy radical) + CS(=O)(=O)C1C[CH]CC1", "bond_dissociation_enthalpy_kj_per_mol": 361}
{"bond": "C-O", "radicals_formed": "[CH3] (methyl radical) + CS(=O)(=O)C1CCC([O])C1", "bond_dissociation_enthalpy_kj_per_mol": 352}
{"bond": "C-S", "radicals_formed": "COC1C[CH]CC1 + C[S](=O)=O", "bond_dissociation_enthalpy_kj_per_mol": 300}
{"bond": "C-S", "radicals_formed": "COC1CCC([S](=O)=O)C1 + [CH3] (methyl radical)", "bond_dissociation_enthalpy_kj_per_mol": 300}